# Enthalpies of homolysis of CC(=O)c1nc(C2CC2)c[nH]1 (calculated, isolated molecules, 298.15 K, from a machine-learned potential, ±2 kJ/mol)

bond: radicals formed; enthalpy of homolysis (kJ/mol)
- C-H: CC(=O)c1nc(C2CC2)[c][nH]1 + hydrogen atom, [H]; 497
- C-C: CC(=O)c1n[c]c[nH]1 + [CH]1CC1; 493
- C-H: CC(=O)c1nc(C2[CH]C2)c[nH]1 + hydrogen atom, [H]; 453
- C-C: acetyl radical, C[C]=O + [c]1nc(C2CC2)c[nH]1; 440
- C-H: CC(=O)c1nc([C]2CC2)c[nH]1 + hydrogen atom, [H]; 417
- C-H: [CH2]C(=O)c1nc(C2CC2)c[nH]1 + hydrogen atom, [H]; 400
- N-H: CC(=O)C1=NC(C2CC2)=C[N]1 + hydrogen atom, [H]; 400
- C-C: methyl radical, [CH3] + O=[C]c1nc(C2CC2)c[nH]1; 370